Electron affinities of radicals (computed, isolated molecules, 298.15 K, ±2 kJ/mol):

radical	anion	electron affinity (kJ/mol)
N#Cc1cc2cccc([S])c2[nH]1	N#Cc1cc2cccc([S-])c2[nH]1	276.0
N#Cc1cccc2c1[N]C(c1ccccc1)=C2	N#Cc1cccc2cc(-c3ccccc3)[n-]c12	308.3
N#CC1=Cc2ccccc2[N]1	N#Cc1cc2ccccc2[n-]1	309.4
N#CC1=Cc2cccc(S)c2[N]1	N#Cc1cc2cccc(S)c2[n-]1	322.9